# Vibrations, calculated (isolated molecules, harmonic)

## C[Si](C)(C)[C@H]1C[C@@H](F)[C@H](SCF)CS1, C9H18F2S2Si

Frequencies (harmonic, cm-1): 22, 34, 49, 71, 90, 116, 142, 156, 158, 161, 166, 183, 185, 196, 225, 251, 254, 274, 320, 339, 348, 412, 441, 472, 522, 624, 662, 680, 705, 708, 741, 754, 764, 766, 788, 802, 847, 864, 868, 880, 950, 962, 1019, 1026, 1047, 1058, 1080, 1134, 1137, 1170, 1194, 1247, 1268, 1284, 1290, 1292, 1298, 1301, 1329, 1338, 1355, 1385, 1408, 1457, 1459, 1460, 1468, 1470, 1471, 1477, 1486, 1488, 2995, 3028, 3029, 3029, 3033, 3036, 3041, 3077, 3088, 3088, 3109, 3110, 3111, 3114, 3117, 3117, 3118, 3170
Zero-point energy: 161.9 kcal/mol
Entropy at 298.15 K (vibrations below 60 cm^-1 counted as 60): 579.3 J/(mol K)
Rotational constants (GHz): 1.005, 0.225, 0.210

## C[Si](C)(C)[C@H]1C[C@@H](F)[C@@H](SCF)CS1, C9H18F2S2Si

Frequencies (harmonic, cm-1): 22, 36, 49, 83, 100, 113, 136, 144, 156, 160, 172, 183, 185, 198, 226, 250, 255, 304, 314, 357, 360, 408, 452, 564, 575, 622, 657, 681, 683, 705, 708, 753, 761, 765, 782, 790, 843, 864, 869, 879, 959, 962, 1005, 1014, 1033, 1051, 1061, 1121, 1139, 1174, 1220, 1242, 1269, 1278, 1291, 1292, 1298, 1304, 1328, 1339, 1356, 1387, 1406, 1457, 1459, 1460, 1462, 1468, 1470, 1477, 1487, 1488, 2992, 3024, 3027, 3028, 3029, 3038, 3040, 3065, 3085, 3097, 3108, 3110, 3111, 3114, 3116, 3117, 3118, 3161
Zero-point energy: 162.0 kcal/mol
Entropy at 298.15 K (vibrations below 60 cm^-1 counted as 60): 575.1 J/(mol K)
Rotational constants (GHz): 0.954, 0.255, 0.238

## CC(C)(CB(O)O)[C@]1(C)CO[C@H]2SCC[C@@]2([N+](=O)[O-])[C@@H]1O, C12H22BNO6S

Frequencies (harmonic, cm-1): 32, 51, 65, 80, 103, 108, 135, 154, 171, 183, 214, 239, 248, 259, 281, 284, 298, 303, 316, 321, 340, 346, 366, 385, 416, 431, 444, 457, 459, 474, 477, 495, 530, 542, 546, 578, 590, 623, 647, 712, 742, 753, 786, 810, 812, 835, 848, 868, 879, 908, 930, 955, 960, 972, 984, 994, 1007, 1020, 1034, 1036, 1044, 1076, 1097, 1114, 1124, 1132, 1153, 1170, 1181, 1199, 1222, 1243, 1246, 1260, 1282, 1295, 1309, 1312, 1316, 1336, 1346, 1371, 1388, 1395, 1400, 1403, 1411, 1415, 1425, 1435, 1461, 1485, 1493, 1497, 1500, 1506, 1512, 1519, 1524, 1544, 1604, 2992, 3027, 3033, 3045, 3057, 3061, 3076, 3083, 3089, 3101, 3111, 3114, 3123, 3129, 3130, 3139, 3142, 3143, 3181, 3807, 3842, 3887
Zero-point energy: 224.3 kcal/mol
Entropy at 298.15 K (vibrations below 60 cm^-1 counted as 60): 609.1 J/(mol K)
Rotational constants (GHz): 0.472, 0.210, 0.204